Bond strengths (computed, gas phase, 298.15 K, from a machine-learned potential, ±0.02 eV)

CN(C)C1CCC(C(F)(F)F)CC1

bond	radicals formed	bond dissociation enthalpy (eV)
C-N	methyl radical, [CH3] + C[N]C1CCC(C(F)(F)F)CC1	3.314
C-N	C[N]C + FC(F)(F)C1CC[CH]CC1	3.363
C-H	CN(C)[C]1CCC(C(F)(F)F)CC1 + hydrogen atom, [H]	3.981
C-H	[CH2]N(C)C1CCC(C(F)(F)F)CC1 + hydrogen atom, [H]	4.023
C-H	CN(C)C1[CH]CC(C(F)(F)F)CC1 + hydrogen atom, [H]	4.293
C-H	CN(C)C1C[CH]C(C(F)(F)F)CC1 + hydrogen atom, [H]	4.326
C-H	CN(C)C1CC[C](C(F)(F)F)CC1 + hydrogen atom, [H]	4.337
C-C	CN(C)C1CC[CH]CC1 + F[C](F)F	4.387
C-F	CN(C)C1CCC([C](F)F)CC1 + fluorine atom, [F]	5.546

COCC(C)S(C)(=O)=O

bond	radicals formed	bond dissociation enthalpy (eV)
C-S	COCC(C)[S](=O)=O + methyl radical, [CH3]	3.099
C-S	C[CH]COC + C[S](=O)=O	3.157
C-O	methyl radical, [CH3] + CC(C[O])S(C)(=O)=O	3.671
C-O	methoxy radical, C[O] + [CH2]C(C)S(C)(=O)=O	3.715
C-C	[CH2]OC + C[CH]S(C)(=O)=O	3.798
C-C	COC[CH]S(C)(=O)=O + methyl radical, [CH3]	4.016
C-H	CO[CH]C(C)S(C)(=O)=O + hydrogen atom, [H]	4.066
C-H	[CH2]OCC(C)S(C)(=O)=O + hydrogen atom, [H]	4.209
C-H	COC[C](C)S(C)(=O)=O + hydrogen atom, [H]	4.286
C-H	[CH2]C(COC)S(C)(=O)=O + hydrogen atom, [H]	4.378
C-H	[CH2]S(=O)(=O)C(C)COC + hydrogen atom, [H]	4.521

NC(=O)C=CC=O

bond	radicals formed	bond dissociation enthalpy (eV)
C-H	NC(=O)C=C[C]=O + hydrogen atom, [H]	3.926
C-C	[CH]=CC(N)=O + formyl radical, [CH]=O	4.133
C-C	N[C]=O + [CH]=CC=O	4.265
C-N	amino radical, [NH2] + O=[C]C=CC=O	4.313
C-H	NC(=O)C=[C]C=O + hydrogen atom, [H]	4.703
C-H	NC(=O)[C]=CC=O + hydrogen atom, [H]	4.758
N-H	[NH]C(=O)C=CC=O + hydrogen atom, [H]	4.859

CC(C)CC(=O)C=CN(C)C

bond	radicals formed	bond dissociation enthalpy (eV)
C-N	C[N]C=CC(=O)CC(C)C + methyl radical, [CH3]	3.084
C-C	[CH2]C(C)C + CN(C)C=C[C]=O	3.569
C-C	isopropyl radical, C[CH]C + [CH2]C(=O)C=CN(C)C	3.576
C-C	methyl radical, [CH3] + C[CH]CC(=O)C=CN(C)C	3.827
C-H	[CH2]N(C)C=CC(=O)CC(C)C + hydrogen atom, [H]	3.959
C-H	CC(C)[CH]C(=O)C=CN(C)C + hydrogen atom, [H]	3.994
C-H	C[C](C)CC(=O)C=CN(C)C + hydrogen atom, [H]	4.186
C-N	[CH]=CC(=O)CC(C)C + C[N]C	4.360
C-H	[CH2]C(C)CC(=O)C=CN(C)C + hydrogen atom, [H]	4.414
C-C	CC(C)C[C]=O + [CH]=CN(C)C	4.422
C-H	CC(C)CC(=O)C=[C]N(C)C + hydrogen atom, [H]	4.587
C-H	CC(C)CC(=O)[C]=CN(C)C + hydrogen atom, [H]	4.884

O=C(O)NOC(F)(F)F

bond	radicals formed	bond dissociation enthalpy (eV)
N-O	[NH]C(=O)O + [O]C(F)(F)F	2.927
C-O	[O]NC(=O)O + F[C](F)F	3.073
C-N	O=[C]O + [NH]OC(F)(F)F	3.527
N-H	O=C(O)[N]OC(F)(F)F + hydrogen atom, [H]	4.123
C-O	O=[C]NOC(F)(F)F + hydroxyl radical, [OH]	4.669
O-H	[O]C(=O)NOC(F)(F)F + hydrogen atom, [H]	4.840
C-F	O=C(O)NO[C](F)F + fluorine atom, [F]	5.589

CC(=O)OCN=CCF

bond	radicals formed	bond dissociation enthalpy (eV)
C-N	[CH2]OC(C)=O + [N]=CCF	3.343
C-O	CC([O])=O + [CH2]N=CCF	3.382
C-H	CC(=O)O[CH]N=CCF + hydrogen atom, [H]	3.631
C-H	CC(=O)OCN=C[CH]F + hydrogen atom, [H]	3.804
C-C	[CH]=NCOC(C)=O + [CH2]F	3.961
C-C	methyl radical, [CH3] + O=[C]OCN=CCF	4.093
C-O	acetyl radical, C[C]=O + [O]CN=CCF	4.235
C-H	[CH2]C(=O)OCN=CCF + hydrogen atom, [H]	4.274
C-H	CC(=O)OCN=[C]CF + hydrogen atom, [H]	4.295
C-F	[CH2]C=NCOC(C)=O + fluorine atom, [F]	4.324

C=NC(=O)CC#N

bond	radicals formed	bond dissociation enthalpy (eV)
C-C	C=N[C]=O + [CH2]C#N	2.615
C-N	C=[N] + N#CC[C]=O	3.271
C-H	C=NC(=O)[CH]C#N + hydrogen atom, [H]	3.921
C-H	[CH]=NC(=O)CC#N + hydrogen atom, [H]	4.304
C-C	[CH2]C(=O)N=C + [C]#N	4.863

NC1CCCS1

bond	radicals formed	bond dissociation enthalpy (eV)
C-N	amino radical, [NH2] + [CH]1CCCS1	3.460
C-H	N[C]1CCCS1 + hydrogen atom, [H]	3.933
C-H	NC1CC[CH]S1 + hydrogen atom, [H]	3.957
C-H	NC1C[CH]CS1 + hydrogen atom, [H]	4.254
C-H	NC1[CH]CCS1 + hydrogen atom, [H]	4.286
N-H	[NH]C1CCCS1 + hydrogen atom, [H]	4.288